Conformers (calculated, isolated molecules, atoms numbered as in the SMILES, hydrogens last, ±0.1 kcal/mol):

**N#Cc1ccc(/C=C/[C@@H]2C[C@@H]2C=O)cc1**

conformer	shape	relative energy (kcal/mol)
1	C5-C6-C7-C8 -170°; C7-C8-C9-C10 -149°; C10-C11-C12-O13 -19°	0.00
2	C5-C6-C7-C8 168°; C7-C8-C9-C10 -154°; C10-C11-C12-O13 151°	1.85
3	C5-C6-C7-C8 166°; C7-C8-C9-C10 -25°; C10-C11-C12-O13 147°	2.23
4	C5-C6-C7-C8 160°; C7-C8-C9-C10 -29°; C10-C11-C12-O13 148°	2.26
5	C5-C6-C7-C8 164°; C7-C8-C9-C10 114°; C10-C11-C12-O13 153°	3.20

**N#Cc1ccc(/C=C\[C@@H]2C[C@@H]2C=O)cc1**

conformer	shape	relative energy (kcal/mol)
1	C5-C6-C7-C8 -140°; C7-C8-C9-C10 -136°; C10-C11-C12-O13 -18°	0.00
2	C5-C6-C7-C8 145°; C7-C8-C9-C10 -171°; C10-C11-C12-O13 152°	0.52
3	C5-C6-C7-C8 37°; C7-C8-C9-C10 123°; C10-C11-C12-O13 145°	1.50
4	C5-C6-C7-C8 145°; C7-C8-C9-C10 -46°; C10-C11-C12-O13 148°	1.64
5	C5-C6-C7-C8 78°; C7-C8-C9-C10 154°; C10-C11-C12-O13 156°	3.36